A molecule relaxed and distorted: calculated positions (Å); atoms in the order of the SMILES, hydrogens last

CC(=O)OC(=O)CC(=O)CC#N

3.866 eV higher:
atom	x (Å)	y (Å)	z (Å)
C1	-1.349	-0.669	2.309
C2	0.124	-0.766	2.536
O3	0.683	-0.952	3.566
O4	0.925	-0.733	1.362
C5	0.941	-0.050	0.403
O6	0.062	1.222	0.632
C7	1.536	-0.025	-0.793
C8	1.084	0.838	-1.950
O9	1.856	1.486	-2.608
C10	-0.407	0.876	-2.296
C11	-1.157	-0.264	-1.778
N12	-1.694	-1.182	-1.324
H13	-1.632	-1.137	1.369
H14	-1.849	-1.142	3.148
H15	-1.628	0.381	2.261
H16	2.588	0.176	-0.598
H17	1.435	-1.079	-1.055
H18	-0.503	0.937	-3.378
H19	-0.814	1.788	-1.860

Relaxed:
atom	x (Å)	y (Å)	z (Å)
C1	-1.349	-0.669	2.309
C2	0.124	-0.766	2.536
O3	0.683	-0.952	3.566
O4	0.925	-0.733	1.362
C5	0.739	0.244	0.456
O6	0.062	1.222	0.632
C7	1.536	-0.025	-0.793
C8	1.084	0.838	-1.950
O9	1.856	1.486	-2.608
C10	-0.407	0.876	-2.296
C11	-1.157	-0.264	-1.778
N12	-1.694	-1.182	-1.324
H13	-1.632	-1.137	1.369
H14	-1.849	-1.142	3.148
H15	-1.628	0.381	2.261
H16	2.588	0.176	-0.598
H17	1.435	-1.079	-1.055
H18	-0.503	0.937	-3.378
H19	-0.814	1.788	-1.860